# Electron affinities of radicals, calculated (gas phase, 298.15 K, machine-learned potential, ±1.8 kJ/mol)

radical: anion, electron affinity (kJ/mol)
- [CH2]C(=O)[SiH2]COC: [CH2-]C(=O)[SiH2]COC, 223.5